# Bond dissociation enthalpy by substituent (calculated, isolated molecules, 298.15 K, ±2 kJ/mol)

substituent: molecule, product, bond dissociation enthalpy (kJ/mol)
- trifluoromethyl: NC(O)C(=O)NCC(F)(F)F, NC(O)C(=O)[N]CC(F)(F)F + [H], 472
- carbamoyl: NC(=O)CNC(=O)C(N)O, NC(=O)C[N]C(=O)C(N)O + [H], 472
- dimethylamino: CN(C)CNC(=O)C(N)O, CN(C)C[N]C(=O)C(N)O + [H], 463
- benzyl: NC(O)C(=O)NCCc1ccccc1, NC(O)C(=O)[N]CCc1ccccc1 + [H], 464
- acetyl: CC(=O)CNC(=O)C(N)O, CC(=O)C[N]C(=O)C(N)O + [H], 466
- nitro: NC(O)C(=O)NC[N+](=O)[O-], NC(O)C(=O)[N]C[N+](=O)[O-] + [H], 477
- phenyl: NC(O)C(=O)NCc1ccccc1, NC(O)C(=O)[N]Cc1ccccc1 + [H], 465
- hydroxymethyl: NC(O)C(=O)NCCO, NC(O)C(=O)[N]CCO + [H], 473
- difluoromethyl: NC(O)C(=O)NCC(F)F, NC(O)C(=O)[N]CC(F)F + [H], 476
- vinyl: C=CCNC(=O)C(N)O, C=CC[N]C(=O)C(N)O + [H], 466
- methoxy: COCNC(=O)C(N)O, COC[N]C(=O)C(N)O + [H], 469
- fluoro: NC(O)C(=O)NCF, NC(O)C(=O)[N]CF + [H], 473